Enthalpies of isomers, calculated (gas phase, 298.15 K)

**C16H26BrFO4S (±1.4 kJ/mol)**

isomer,enthalpy above the lowest of these (kJ/mol)
COC(=O)[C@]1(OC)CC[C@@](F)(CO[C@H]2CCCCCSC2)[C@H]1Br,0.0
COC(=O)[C@]1(OC)CC[C@](F)(CO[C@@H]2CCCCCSC2)[C@@H]1Br,4.1
COC(=O)[C@]1(OC)CC[C@](F)(CO[C@H]2CCCCCSC2)[C@H]1Br,5.0
COC(=O)[C@]1(OC)CC[C@](F)(CO[C@H]2CCCCCSC2)[C@@H]1Br,7.5

**C5H10O2 (±0.7 kJ/mol)**

isomer,enthalpy above the lowest of these (kJ/mol)
COC/C=C(/C)O,0.0
COC/C=C(\C)O,16.1

**C9H19N3O3 (±1 kJ/mol)**

isomer,enthalpy above the lowest of these (kJ/mol)
CN(C)[C@H]1CO[C@H]2O[C@@H](O)NC[C@@]2(N)C1,0.0
CN(C)[C@H]1CO[C@H]2O[C@H](O)NC[C@]2(N)C1,5.6
CN(C)[C@H]1CO[C@@H]2O[C@H](O)NC[C@]2(N)C1,14.4
CN(C)[C@H]1CO[C@H]2O[C@@H](O)NC[C@]2(N)C1,31.9

**C11H8N4O5S (±4 kJ/mol)**

isomer,enthalpy above the lowest of these (kJ/mol)
NS(=O)(=O)c1ccc2occ(OC(=O)c3nc[nH]n3)c2c1,0.0
CSc1nc(C(=O)OCC(=O)c2cc(C=O)nnn2)co1,194.0

**C5H8FNO3 (±0.8 kJ/mol)**

isomer,enthalpy above the lowest of these (kJ/mol)
COC(=O)/C(CCF)=N/O,0.0
COC(=O)/C(CCF)=N\O,12.2

**C7H9N3O3S (±3 kJ/mol)**

isomer,enthalpy above the lowest of these (kJ/mol)
CC(=O)Nc1nccc(S(C)(=O)=O)n1,0.0
CC(=O)Nc1noc(S)c1NC(C)=O,47.7
CC(=O)Nc1ccc(S(C)(=O)=O)nn1,91.2

**C3H7ClO2 (±1.2 kJ/mol)**

isomer,enthalpy above the lowest of these (kJ/mol)
CC(O)(O)CCl,0.0
OC(O)CCCl,18.8
OCC[C@H](O)Cl,35.6
OC[C@H](O)CCl,46.6
CO[C@H](O)CCl,66.4

**C10H10F4O3 (±1.1 kJ/mol)**

isomer,enthalpy above the lowest of these (kJ/mol)
O[C@@H](COC(F)(F)F)[C@H](O)c1ccc(F)cc1,0.0
O[C@H](COC(F)(F)F)[C@H](O)c1ccc(F)cc1,1.0